A molecule relaxed and distorted, computed positions (Å). Atoms in the order of the SMILES, hydrogens last

C[Si](C)(C)CC(=C=O)[C@@H]1CO1:

249.9 kcal/mol higher:
atom,x (Å),y (Å),z (Å)
C1,-1.753,-0.944,0.307
Si2,-0.056,-1.410,-0.005
C3,0.540,-0.918,1.749
C4,0.157,-3.127,-0.288
C5,0.868,-0.176,-1.005
C6,0.802,1.353,-0.914
C7,1.912,1.803,-0.829
O8,3.090,2.279,-0.820
C9,-0.484,2.131,-0.562
C10,-0.175,3.166,-0.159
O11,-0.942,2.038,0.608
H12,-2.614,-1.565,0.969
H13,-1.956,0.064,0.438
H14,-2.502,-1.114,-0.838
H15,1.616,-0.986,1.744
H16,0.328,-1.534,2.731
H17,0.411,0.289,1.857
H18,-0.235,-3.329,-1.194
H19,-0.278,-3.746,0.613
H20,1.136,-3.174,-0.317
H21,0.210,-0.386,-2.276
H22,1.614,-0.833,-1.478
H23,-0.967,1.931,-1.460
H24,0.519,3.598,0.568
H25,-0.925,4.178,-0.158

Relaxed:
atom,x (Å),y (Å),z (Å)
C1,-1.971,-0.945,0.188
Si2,-0.134,-1.270,0.177
C3,0.623,-0.837,1.823
C4,0.175,-3.067,-0.242
C5,0.713,-0.247,-1.175
C6,0.833,1.232,-0.883
C7,2.011,1.814,-0.792
O8,3.054,2.324,-0.706
C9,-0.365,2.077,-0.684
C10,-0.330,3.325,0.075
O11,-0.920,2.157,0.646
H12,-2.466,-1.600,0.907
H13,-2.192,0.086,0.466
H14,-2.410,-1.142,-0.791
H15,1.701,-1.002,1.824
H16,0.192,-1.442,2.623
H17,0.438,0.213,2.054
H18,-0.231,-3.322,-1.222
H19,-0.296,-3.723,0.491
H20,1.242,-3.293,-0.253
H21,0.183,-0.390,-2.123
H22,1.710,-0.672,-1.324
H23,-1.134,1.968,-1.441
H24,0.601,3.636,0.534
H25,-1.023,4.118,-0.170